# Bonds broken and formed, computed (isolated molecules, 298.15 K, bond dissociation enthalpies in kJ/mol, ±2 kJ/mol)

OCC(CO)OC(F)(F)F + ClCl → Cl + OCC(OC(F)(F)F)C(O)Cl: ΔH -136 kJ/mol
  broken: H-C in OCC(CO)OC(F)(F)F 385, Cl-Cl in ClCl 242
  formed: H-Cl in Cl 431, C-Cl in OCC(OC(F)(F)F)C(O)Cl 332